# Computed vibrations (isolated molecules, harmonic)

## CC(=O)N[C@@H]1CCC[C@](O)(/C=C/c2nccc3cnccc23)N1, C17H20N4O2

Harmonic vibrations (cm^-1): 10, 26, 37, 48, 62, 67, 78, 100, 136, 147, 172, 184, 201, 249, 262, 288, 299, 327, 338, 362, 374, 418, 422, 444, 459, 482, 487, 497, 520, 536, 544, 560, 588, 616, 631, 661, 691, 715, 775, 798, 810, 820, 831, 836, 848, 873, 883, 893, 908, 944, 949, 958, 979, 984, 991, 1008, 1013, 1018, 1046, 1061, 1062, 1075, 1100, 1114, 1124, 1149, 1172, 1175, 1192, 1227, 1228, 1250, 1267, 1278, 1285, 1299, 1311, 1333, 1338, 1349, 1353, 1373, 1385, 1390, 1399, 1404, 1408, 1424, 1428, 1476, 1480, 1488, 1490, 1492, 1501, 1511, 1521, 1548, 1600, 1613, 1659, 1702, 1737, 3021, 3039, 3052, 3056, 3059, 3089, 3099, 3113, 3145, 3148, 3151, 3181, 3188, 3190, 3200, 3206, 3225, 3491, 3639, 3804
Zero-point energy: 934 kJ/mol
Entropy at 298.15 K (vibrations below 60 cm^-1 counted as 60): 626.7 J/(mol K)
Rotational constants (GHz): 0.503, 0.104, 0.101

## CC(=O)N[C@@H]1CCC[C@](O)(/C=C\c2nccc3cnccc23)N1, C17H20N4O2

Harmonic vibrations (cm^-1): 18, 26, 38, 59, 60, 79, 87, 123, 131, 173, 175, 192, 223, 235, 281, 299, 341, 359, 373, 396, 410, 430, 455, 471, 485, 492, 503, 506, 523, 534, 595, 601, 612, 648, 658, 682, 693, 704, 723, 754, 769, 804, 815, 825, 849, 852, 862, 898, 901, 929, 951, 965, 984, 986, 995, 995, 1000, 1008, 1048, 1055, 1059, 1062, 1077, 1107, 1129, 1137, 1162, 1171, 1188, 1220, 1223, 1228, 1260, 1278, 1287, 1296, 1304, 1339, 1360, 1365, 1378, 1380, 1384, 1395, 1400, 1410, 1422, 1440, 1454, 1474, 1485, 1492, 1494, 1495, 1505, 1520, 1530, 1532, 1602, 1618, 1655, 1673, 1737, 3022, 3048, 3052, 3056, 3087, 3091, 3109, 3112, 3124, 3142, 3156, 3158, 3169, 3191, 3191, 3207, 3212, 3565, 3620, 3635
Zero-point energy: 935 kJ/mol
Entropy at 298.15 K (vibrations below 60 cm^-1 counted as 60): 611.4 J/(mol K)
Rotational constants (GHz): 0.390, 0.205, 0.159

## CC(=O)N[C@@H]1CCC[C@@H](OC2(N)CCNCC2)CC1, C14H27N3O2

Harmonic vibrations (cm^-1): 25, 31, 46, 50, 62, 79, 87, 130, 161, 180, 202, 223, 239, 253, 273, 286, 313, 332, 342, 376, 387, 407, 411, 421, 460, 490, 496, 497, 535, 554, 581, 635, 640, 666, 751, 758, 799, 808, 827, 848, 861, 870, 886, 926, 935, 936, 967, 987, 1005, 1006, 1012, 1028, 1036, 1040, 1053, 1058, 1072, 1080, 1100, 1126, 1130, 1164, 1173, 1175, 1190, 1201, 1212, 1222, 1246, 1253, 1269, 1273, 1307, 1316, 1319, 1341, 1343, 1355, 1358, 1361, 1370, 1375, 1383, 1389, 1398, 1403, 1405, 1407, 1418, 1421, 1471, 1479, 1481, 1488, 1491, 1493, 1493, 1495, 1501, 1502, 1506, 1507, 1546, 1648, 1740, 2992, 3018, 3023, 3026, 3030, 3032, 3036, 3038, 3040, 3053, 3055, 3065, 3068, 3080, 3082, 3087, 3090, 3090, 3094, 3096, 3096, 3135, 3153, 3502, 3507, 3599, 3648
Zero-point energy: 1091 kJ/mol
Entropy at 298.15 K (vibrations below 60 cm^-1 counted as 60): 600.1 J/(mol K)
Rotational constants (GHz): 1.155, 0.133, 0.127

## CC(=O)N[C@@H]1CCC[C@@H](Oc2cnc3ccncc3n2)C1, C15H18N4O2

Harmonic vibrations (cm^-1): 18, 30, 44, 47, 66, 80, 88, 115, 162, 181, 199, 238, 282, 300, 315, 352, 369, 378, 402, 425, 450, 469, 491, 497, 513, 527, 566, 581, 622, 633, 644, 692, 703, 769, 804, 815, 815, 848, 857, 874, 905, 913, 936, 945, 948, 962, 987, 990, 1000, 1018, 1027, 1055, 1056, 1059, 1079, 1118, 1154, 1156, 1173, 1178, 1233, 1237, 1240, 1263, 1273, 1299, 1308, 1327, 1332, 1342, 1366, 1369, 1384, 1392, 1394, 1400, 1407, 1419, 1434, 1437, 1477, 1480, 1480, 1488, 1494, 1498, 1507, 1531, 1545, 1614, 1631, 1644, 1741, 3001, 3031, 3037, 3046, 3057, 3068, 3081, 3088, 3092, 3098, 3119, 3142, 3147, 3171, 3179, 3189, 3213, 3650
Zero-point energy: 845 kJ/mol
Entropy at 298.15 K (vibrations below 60 cm^-1 counted as 60): 581.1 J/(mol K)
Rotational constants (GHz): 0.485, 0.186, 0.155

## CC(=O)N[C@@H]1CCC[C@H](Oc2cnc3ccncc3n2)C1, C15H18N4O2

Harmonic vibrations (cm^-1): 24, 34, 37, 55, 66, 77, 96, 116, 163, 181, 212, 227, 265, 284, 305, 322, 370, 381, 412, 424, 451, 471, 478, 493, 516, 527, 554, 577, 589, 621, 643, 678, 700, 762, 804, 809, 815, 849, 865, 894, 926, 937, 939, 947, 950, 957, 991, 992, 1001, 1017, 1047, 1056, 1058, 1059, 1089, 1125, 1155, 1173, 1178, 1192, 1231, 1236, 1243, 1257, 1287, 1298, 1308, 1310, 1328, 1347, 1355, 1366, 1377, 1382, 1398, 1401, 1404, 1418, 1435, 1437, 1478, 1478, 1490, 1494, 1496, 1499, 1513, 1531, 1546, 1613, 1631, 1644, 1745, 3016, 3019, 3033, 3038, 3054, 3055, 3064, 3093, 3098, 3103, 3106, 3132, 3158, 3172, 3179, 3190, 3214, 3644
Zero-point energy: 845 kJ/mol
Entropy at 298.15 K (vibrations below 60 cm^-1 counted as 60): 584.0 J/(mol K)
Rotational constants (GHz): 0.522, 0.148, 0.124

## CC(=O)N[C@@H]1CCC[C@H](S[C@@]23CCS[C@@H]2CCS3)C1, C14H23NOS3

Harmonic vibrations (cm^-1): 18, 26, 34, 48, 60, 68, 81, 93, 142, 153, 184, 204, 216, 218, 253, 271, 304, 313, 331, 370, 385, 394, 404, 444, 463, 470, 478, 520, 533, 597, 617, 628, 662, 691, 706, 732, 772, 821, 826, 858, 870, 884, 888, 923, 932, 943, 957, 966, 991, 998, 1012, 1017, 1041, 1055, 1059, 1063, 1089, 1118, 1122, 1138, 1144, 1152, 1170, 1174, 1200, 1218, 1223, 1248, 1251, 1268, 1288, 1299, 1302, 1305, 1312, 1315, 1336, 1351, 1353, 1362, 1378, 1380, 1384, 1403, 1414, 1478, 1479, 1480, 1486, 1488, 1490, 1492, 1494, 1496, 1507, 1545, 1742, 3010, 3015, 3017, 3030, 3035, 3046, 3049, 3056, 3056, 3070, 3077, 3078, 3086, 3088, 3094, 3098, 3101, 3104, 3137, 3138, 3141, 3148, 3647
Zero-point energy: 940 kJ/mol
Entropy at 298.15 K (vibrations below 60 cm^-1 counted as 60): 616.4 J/(mol K)
Rotational constants (GHz): 0.566, 0.138, 0.124